Proton affinities (computed, isolated molecules, 298.15 K, ±3 kJ/mol)

**COc1cccc(S(=O)(=O)NCN)c1**

ion formed,atom,proton affinity (kJ/mol)
COc1cccc(S(=O)(=O)NC[NH3+])c1,N,929.5
C[OH+]c1cccc(S(=O)(=O)NCN)c1,O,761.8

**COc1cccc(S(=O)(=O)NCNC(C)=O)c1**

ion formed,atom,proton affinity (kJ/mol)
COc1cccc(S(=O)(=O)NCNC(C)=[OH+])c1,O,915.9